Computed reaction energies (gas phase, 298.15 K, ±0.03 eV)

reaction                                                            type                                            ΔH (eV)
CCCC1CC1 + COCCl ⇌ COC(Cl)CCC1CC1 + C (methane)                     reverse of the exchange of groups with methane  -0.377
CCC1CC(=O)NC1=O + CO (methanol) ⇌ O=C1CC(CCO)C(=O)N1 + C (methane)  reverse of the exchange of groups with methane  -0.289